## Proton affinities (calculated, gas phase, 298.15 K, ±2 kJ/mol)

### C=Cc1cnccc1C

ion formed	atom	proton affinity (kJ/mol)
C=Cc1c[nH+]ccc1C	N	955.5

### C=Cc1cnccc1C#N

ion formed	atom	proton affinity (kJ/mol)
C=Cc1c[nH+]ccc1C#N	N	893.5
C=Cc1cnccc1C#[NH+]	N	785.6

### C=Cc1cnccc1C(=O)O

ion formed	atom	proton affinity (kJ/mol)
C=Cc1c[nH+]ccc1C(=O)O	N	921.2
C=Cc1cnccc1C(O)=[OH+]	O	818.7

### C=Cc1cnccc1C(N)=O

ion formed	atom	proton affinity (kJ/mol)
C=Cc1c[nH+]ccc1C(N)=O	N	929.1
C=Cc1cnccc1C(N)=[OH+]	O	876.0

### C=Cc1cnccc1C1CC1

ion formed	atom	proton affinity (kJ/mol)
C=Cc1c[nH+]ccc1C1CC1	N	966.8

### C=Cc1cnccc1C=O

ion formed	atom	proton affinity (kJ/mol)
C=Cc1c[nH+]ccc1C=O	N	913.4
C=Cc1cnccc1C=[OH+]	O	809.8

### C=Cc1cnccc1CC

ion formed	atom	proton affinity (kJ/mol)
C=Cc1c[nH+]ccc1CC	N	959.2

### C=Cc1cnccc1CN

ion formed	atom	proton affinity (kJ/mol)
C=Cc1c[nH+]ccc1CN	N	963.9
C=Cc1cnccc1C[NH3+]	N	911.7